Heats of reaction (computed, gas phase, 298.15 K, machine-learned potential, ±0.8 kcal/mol):

reaction	reaction enthalpy (kcal/mol)
CCc1cccc(P(C)(C)=O)c1 + nitric acid, O[N+](=O)[O-] -> CCc1cc([N+](=O)[O-])cc(P(C)(C)=O)c1 + water, O	-30.6
COc1ccc(-c2cccc(P(C)(C)=O)c2)cc1 + nitric acid, O[N+](=O)[O-] -> COc1ccc(-c2cccc(P(C)(C)=O)c2)cc1[N+](=O)[O-] + water, O	-25.0
COc1cccc(P(C)(C)=O)c1 + chlorine, ClCl -> COc1cc(Cl)cc(P(C)(C)=O)c1 + hydrogen chloride, Cl	-29.2
CP(C)(=O)c1cccc(-c2ccc(Cl)cc2)c1 + nitric acid, O[N+](=O)[O-] -> CP(C)(=O)c1cc(-c2ccc(Cl)cc2)cc([N+](=O)[O-])c1 + water, O	-29.9
CP(C)(=O)c1cccc(-c2ccco2)c1 + nitric acid, O[N+](=O)[O-] -> CP(C)(=O)c1cccc(-c2cc([N+](=O)[O-])co2)c1 + water, O	-26.8
CP(C)(=O)c1cccc(-c2cccs2)c1 + nitric acid, O[N+](=O)[O-] -> CP(C)(=O)c1cccc(-c2cc([N+](=O)[O-])cs2)c1 + water, O	-28.8
CP(C)(=O)c1cccc(B(O)O)c1 + chlorine, ClCl -> CP(C)(=O)c1cccc(B(O)O)c1Cl + hydrogen chloride, Cl	-25.2
CP(C)(=O)c1cccc(C#N)c1 + chlorine, ClCl -> CP(C)(=O)c1cc(Cl)cc(C#N)c1 + hydrogen chloride, Cl	-27.8
CP(C)(=O)c1cccc(C(N)=O)c1 + water, O -> CP(C)(=O)c1cccc(C(=O)O)c1 + ammonia, N	0.4
CP(C)(=O)c1cccc(C2CC2)c1 + chlorine, ClCl -> CP(C)(=O)c1ccc(Cl)c(C2CC2)c1 + hydrogen chloride, Cl	-28.7
CP(C)(=O)c1cccc(C2CCC2)c1 + hydrogen, [H][H] -> CCC(C)c1cccc(P(C)(C)=O)c1	-35.4
CP(C)(=O)c1cccc(C=O)c1 + hydrogen peroxide, OO -> CP(C)(=O)c1cccc(C(=O)O)c1 + water, O	-87.3